Calculated electron affinities of radicals (isolated molecules, 298.15 K, machine-learned potential, ±0.02 eV)

| radical | anion | electron affinity (eV) |
| --- | --- | --- |
| N#Cc1nc([NH])cc(O)n1 | N#Cc1nc([NH-])cc(O)n1 | 3.305 |
| N#Cc1nc(N)cc([O])n1 | N#Cc1nc(N)cc([O-])n1 | 3.882 |
| N#C[CH]C(=O)C=CCc1ccccc1 | N#C[CH-]C(=O)C=CCc1ccccc1 | 3.016 |
| [CH2]C(=O)Nc1cscc1C1CC1 | [CH2-]C(=O)Nc1cscc1C1CC1 | 1.840 |
| CC(=O)[N]c1cscc1C1CC1 | CC(=O)[N-]c1cscc1C1CC1 | 2.669 |
| O=C([CH]S)Nc1cccc(O)c1 | O=C([CH-]S)Nc1cccc(O)c1 | 2.084 |
| O=C(C[S])Nc1cccc(O)c1 | O=C(C[S-])Nc1cccc(O)c1 | 2.932 |
| O=C(CS)[N]c1cccc(O)c1 | O=C(CS)[N-]c1cccc(O)c1 | 3.014 |
| [O]c1cccc(NC(=O)CS)c1 | O=C(CS)Nc1cccc([O-])c1 | 2.656 |
| [C]#CCC1=CC(C(F)F)C1 | [C-]#CCC1=CC(C(F)F)C1 | 3.215 |
| N#CN1CCC([O])CC1=O | N#CN1CCC([O-])CC1=O | 2.997 |
| N#CN1CCC(O)[CH]C1=O | N#CN1CCC(O)[CH-]C1=O | 2.734 |
| COC(=O)[C](C)C | COC(=O)[C-](C)C | 1.296 |
| [C]#CCN | [C-]#CCN | 2.990 |
| C#CC[NH] | C#CC[NH-] | 0.987 |